Tautomers, computed (gas phase, 298.15 K, ±2 kJ/mol):

tautomer A: tautomer B | ΔH (A to B) (kJ/mol) | ΔG (A to B) (kJ/mol)
CC(=O)OCC(=O)OC[N+](=O)[O-]: C=C(O)OCC(=O)OC=[N+]([O-])O | 187.4 | 185.4
CC(=O)OCC(=O)OC[N+](=O)[O-]: CC(=O)OC=C(O)OC=[N+]([O-])O | 175.6 | 174.5
CC(=O)OCC(=O)OC[N+](=O)[O-]: C=C(O)OCC(=O)OC[N+](=O)[O-] | 117.5 | 118.9
CC(=O)OCC(=O)OC[N+](=O)[O-]: CC(=O)OC=C(O)OC[N+](=O)[O-] | 106.7 | 107.9